Isomers, calculated (isolated molecules, 298.15 K)

**C8H8FNO (±0.9 kJ/mol)**

isomer: enthalpy above the lowest of these (kJ/mol)
- F[C@@H]1N[C@H]1Oc1ccccc1: 0.0
- F[C@@H]1N[C@@H]1Oc1ccccc1: 11.4

**C9H21NO2Si (±1 kJ/mol)**

- COCC/N=C(\C[Si](C)(C)C)OC: 0.0
- COCC/N=C(/C[Si](C)(C)C)OC: 22.2

**C11H12N2O (±3 kJ/mol)**

- CCc1cc2cccc(C(N)=O)c2[nH]1: 0.0
- CC[C@@H](C#N)NC(=O)c1ccccc1: 96.5
- N#Cc1ccc([C@@H](CN)CC=O)cc1: 166.6
- C#CCNC(=O)Nc1ccc(C)cc1: 225.8

**C14H14O2 (±1.1 kJ/mol)**

- CC#CCC(=O)/C=C/c1ccc(OC)cc1: 0.0
- CC#CCC(=O)/C=C\c1ccc(OC)cc1: 21.3